## Computed isomers (isolated molecules, 298.15 K, ±0.2 kcal/mol)

### C7H11NO2

isomer	relative enthalpy (kcal/mol)
CO[C@H]1CCC[C@H](C#N)O1	0.0
CO[C@H]1CCC[C@@H](C#N)O1	1.7

### C9H15O2P

isomer	relative enthalpy (kcal/mol)
C=CO[C@H](/C=C/P(C)C)C(C)=O	0.0
C=CO[C@H](/C=C\P(C)C)C(C)=O	0.4